Calculated acidities (gas phase, 298.15 K, ±0.5 kcal/mol):

**CCc1cc(OC(C)=O)cc(SC)c1**

| ion formed | atom | deprotonation enthalpy (kcal/mol) |
| --- | --- | --- |
| [CH2-]C(=O)Oc1cc(CC)cc(SC)c1 | C | 360.1 |

**Cc1cc(CO)on1**

| ion formed | atom | deprotonation enthalpy (kcal/mol) |
| --- | --- | --- |
| Cc1cc(C[O-])on1 | O | 363.7 |

**NC(=O)C(O)C(=O)OC[N+](=O)[O-]**

| ion formed | atom | deprotonation enthalpy (kcal/mol) |
| --- | --- | --- |
| NC(=O)[C-](O)C(=O)OC[N+](=O)[O-] | C | 332.7 |
| NC(=O)C(O)C(=O)O[CH-][N+](=O)[O-] | C | 338.7 |
| [NH-]C(=O)C(O)C(=O)OC[N+](=O)[O-] | N | 339.5 |
| NC(=O)C([O-])C(=O)OC[N+](=O)[O-] | O | 346.5 |

**C#CCC(=O)ON=C**

| ion formed | atom | deprotonation enthalpy (kcal/mol) |
| --- | --- | --- |
| C#C[CH-]C(=O)ON=C | C | 348.1 |
| [C-]#CCC(=O)ON=C | C | 369.9 |

**CC(C)(CN)CS(C)(=O)=O**

| ion formed | atom | deprotonation enthalpy (kcal/mol) |
| --- | --- | --- |
| [CH2-]S(=O)(=O)CC(C)(C)CN | C | 364.0 |
| CC(C)([CH-]S(C)(=O)=O)CN | C | 365.0 |
| CC(C)(C[NH-])CS(C)(=O)=O | N | 377.4 |

**COC(=O)CC=NCC#N**

| ion formed | atom | deprotonation enthalpy (kcal/mol) |
| --- | --- | --- |
| COC(=O)[CH-]C=NCC#N | C | 336.7 |
| COC(=O)CC=N[CH-]C#N | C | 351.4 |

**C=C(C)C1CCC(CC(C)=O)C1=O**

| ion formed | atom | deprotonation enthalpy (kcal/mol) |
| --- | --- | --- |
| C=C(C)[C-]1CCC(CC(C)=O)C1=O | C | 345.8 |
| C=C(C)C1CC[C-](CC(C)=O)C1=O | C | 351.8 |
| C=C(C)C1CCC([CH-]C(C)=O)C1=O | C | 357.3 |
| C=C(C)C1CCC(CC([CH2-])=O)C1=O | C | 357.9 |